# Bonds broken and formed (computed, isolated molecules, 298.15 K, bond dissociation enthalpies in kcal/mol, machine-learned potential, ±0.6 kcal/mol)

CC(=O)NCNC(=O)C(N)C#N + hydrogen fluoride (F) -> fluoromethane (CF) + N#CC(N)C(=O)NCNC=O
Broken: C-C in CC(=O)NCNC(=O)C(N)C#N 89.8, F-H in hydrogen fluoride (F) 136.3
Formed: C-F in fluoromethane (CF) 110.3, C-H in N#CC(N)C(=O)NCNC=O 95.2
ΔH = 226.1 - 205.5 = 20.6 kcal/mol